## Heats of reaction (calculated, gas phase, 298.15 K, ±2 kJ/mol)

reaction: type, ΔH (kJ/mol), Gibbs energy of reaction (kJ/mol), log10 K
- C#CBC + ClCl (chlorine) -> C#CBCCl + Cl (hydrogen chloride): chlorination of a saturated carbon, -104, -101, 17.7
- C#CBCC#N + O (water) -> C#CBCC(N)=O: addition of water to the C≡N bond, -71, -23, 4.0
- C#CBCC#N + C (methane) -> C#CBCC + C#N (hydrogen cyanide): exchange of groups with methane, 45, 43, -7.6
- C#CBCC#N + C (methane) -> C#CBC + CC#N (acetonitrile): exchange of groups with methane, 4, -2, 0.4
- C#CBCC#N + ClCl (chlorine) -> C#CBC(Cl)C#N + Cl (hydrogen chloride): chlorination of a saturated carbon, -89, -86, 15.1
- C#CBCC#N + [H][H] (hydrogen) -> C=CBCC#N: hydrogenation of the C#C bond to C=C, -155, -117, 20.5
- C#CBCCC=C + ClCl (chlorine) -> C#CBCC(Cl)C=C + Cl (hydrogen chloride): chlorination of a saturated carbon, -130, -127, 22.2
- C#CBCCC=C + BrBr (bromine) -> C#CBCCC(Br)CBr: addition of bromine to the C=C bond, -133, -81, 14.2
- C#CBCCC=C + Br (hydrogen bromide) -> C#CBCCCCBr: addition of hydrogen bromide to the C=C bond, -72, -27, 4.8
- C#CBCCC=C + Cl (hydrogen chloride) -> C#CBCCCCCl: addition of hydrogen chloride to the C=C bond, -63, -18, 3.1
- C#CBCCC=C + O (water) -> C#CBCCCCO: addition of water to the C=C bond, -34, 12, -2.1
- C#CBCCC=C + C (methane) -> C#CBCCC + C=C (ethylene): exchange of groups with methane, 21, 17, -2.9
- C#CBCCC=C + Br (hydrogen bromide) -> C#CBCCC(C)Br: addition of hydrogen bromide to the C=C bond, -93, -43, 7.6
- C#CBCCC=C + C (methane) -> C#CBCC + C=CC (propene): exchange of groups with methane, 11, 1, -0.2
- C#CBCP(C)C + ClCl (chlorine) -> C#CBC(Cl)P(C)C + Cl (hydrogen chloride): chlorination of a saturated carbon, -114, -112, 19.7
- C#CBCP(C)C + [H][H] (hydrogen) -> C=CBCP(C)C: hydrogenation of the C#C bond to C=C, -147, -110, 19.3
- C#CBCP(C)C + ClCl (chlorine) -> C#CBCP(C)CCl + Cl (hydrogen chloride): chlorination of a saturated carbon, -115, -111, 19.4
- C#CCBC + ClCl (chlorine) -> C#CCBCCl + Cl (hydrogen chloride): chlorination of a saturated carbon, -107, -103, 18.0
- C#CCBC + C (methane) -> C#CC (propyne) + CBC: exchange of groups with methane, 8, 6, -1.1
- C#CCBC + [H][H] (hydrogen) -> C=CCBC: hydrogenation of the C#C bond to C=C, -162, -125, 21.9
- C#CCBC + ClCl (chlorine) -> C#CC(Cl)BC + Cl (hydrogen chloride): chlorination of a saturated carbon, -108, -103, 18.1
- C#CCBC(=C)C + ClCl (chlorine) -> C#CCBC(=C)CCl + Cl (hydrogen chloride): chlorination of a saturated carbon, -116, -113, 19.9
- C#CCBC(=C)C + C=CC=C (1,3-butadiene) -> C#CCBC1(C)CC=CCC1: Diels-Alder reaction with 1,3-butadiene, -143, -79, 13.8
- C#CCBC(=C)C + [H][H] (hydrogen) -> C#CCBC(C)C: hydrogenation of the C=C bond, -105, -70, 12.2
- C#CCBC(=C)C + ClCl (chlorine) -> C#CC(Cl)BC(=C)C + Cl (hydrogen chloride): chlorination of a saturated carbon, -109, -107, 18.7
- C#CCBC(=C)C + C (methane) -> C#C (acetylene) + C=C(C)BCC: exchange of groups with methane, 36, 34, -6.0
- C#CCBC(=C)C + [H][H] (hydrogen) -> C=CCBC(=C)C: hydrogenation of the C#C bond to C=C, -166, -130, 22.7
- C#CCBC(=C)C + O (water) -> C#CCBC(C)CO: addition of water to the C=C bond, -18, 27, -4.7